**Conformers, computed (gas phase, atoms numbered as in the SMILES, hydrogens last, ±0.004 eV)**

C=C/C=C/C=C/B(O)O:

| conformer | shape | relative energy (eV) |
| --- | --- | --- |
| 1 | C1-C2-C3-C4 179°; C3-C4-C5-C6 179°; C5-C6-B7-O8 0°; C6-B7-O8-H17 -180°; C6-B7-O9-H18 0° | 0.000 |
| 2 | C1-C2-C3-C4 179°; C3-C4-C5-C6 179°; C5-C6-B7-O8 -2°; C6-B7-O8-H17 179°; C6-B7-O9-H18 179° | 0.109 |
| 3 | C1-C2-C3-C4 26°; C3-C4-C5-C6 180°; C5-C6-B7-O8 -180°; C6-B7-O8-H17 180°; C6-B7-O9-H18 180° | 0.244 |
| 4 | C1-C2-C3-C4 -180°; C3-C4-C5-C6 19°; C5-C6-B7-O8 177°; C6-B7-O8-H17 -180°; C6-B7-O9-H18 180° | 0.246 |

C=C/C=C\C=C\B(O)O:

| conformer | shape | relative energy (eV) |
| --- | --- | --- |
| 1 | C1-C2-C3-C4 180°; C3-C4-C5-C6 -180°; C5-C6-B7-O8 -178°; C6-B7-O8-H17 0°; C6-B7-O9-H18 -180° | 0.000 |
| 2 | C1-C2-C3-C4 180°; C3-C4-C5-C6 -179°; C5-C6-B7-O8 -174°; C6-B7-O8-H17 -180°; C6-B7-O9-H18 2° | 0.028 |
| 3 | C1-C2-C3-C4 180°; C3-C4-C5-C6 -179°; C5-C6-B7-O8 -178°; C6-B7-O8-H17 180°; C6-B7-O9-H18 -180° | 0.110 |

O=C1OC[C@H]([C@H]2CO2)[C@H]1[N+](=O)[O-]:

| conformer | shape | relative energy (eV) |
| --- | --- | --- |
| 1 | C4-C5-C6-C7 -139°; C5-C9-N10-O11 51° | 0.000 |
| 2 | C4-C5-C6-C7 -27°; C5-C9-N10-O11 -124° | 0.044 |
| 3 | C4-C5-C6-C7 107°; C5-C9-N10-O11 -133° | 0.076 |
| 4 | C4-C5-C6-C7 -156°; C5-C9-N10-O11 -122° | 0.096 |
| 5 | C4-C5-C6-C7 103°; C5-C9-N10-O11 46° | 0.102 |